Distorted molecules: calculated positions (bohr) and forces (hartree/bohr, ±0.00018); atoms in the order of the SMILES, hydrogens last

**CC(C)(C)[C@@H]1C[C@@H]1OC(F)(F)F**

Energy above the relaxed shape: 0.0670 hartree

atom x y z Fx Fy Fz
C1 -2.815 2.602 -1.584 0.0336 -0.0225 0.0074
C2 -2.022 0.733 0.552 0.0017 0.0021 0.0063
C3 -0.277 2.094 2.523 0.0176 -0.0658 -0.0367
C4 -4.385 -0.020 1.900 -0.0576 0.0468 0.0001
C5 -0.993 -1.724 -0.624 0.1203 0.0828 0.0795
C6 1.269 -3.300 0.660 -0.0157 0.1083 -0.0063
C7 1.526 -1.913 -1.812 0.0046 -0.0304 -0.0019
O8 3.177 0.147 -2.003 -0.0803 0.0577 0.0253
C9 5.506 -0.153 -2.015 0.1110 -0.0149 0.0257
F10 6.624 -1.090 0.212 -0.0245 0.0041 -0.0176
F11 6.891 2.003 -2.354 -0.0310 -0.0159 -0.0078
F12 6.106 -1.811 -3.771 0.0217 -0.0118 -0.0179
H13 -3.684 4.276 -0.824 -0.0089 0.0031 0.0004
H14 -3.901 1.599 -3.002 -0.0096 0.0037 0.0008
H15 -1.056 3.122 -2.492 0.0027 0.0080 -0.0061
H16 -1.164 3.726 3.023 -0.0245 0.0439 0.0242
H17 1.431 2.575 1.542 0.0120 0.0052 -0.0009
H18 0.233 0.806 4.094 -0.0086 0.0124 -0.0054
H19 -5.875 -0.961 0.681 0.0164 0.0160 0.0091
H20 -4.176 -1.191 3.457 0.0147 -0.0287 0.0290
H21 -5.242 1.809 2.854 0.0094 -0.0335 -0.0243
H22 -2.369 -2.577 -1.407 -0.0895 -0.0719 -0.0600
H23 0.994 -5.154 0.787 -0.0020 -0.0741 0.0004
H24 2.192 -2.288 2.245 -0.0104 -0.0123 -0.0121
H25 1.702 -2.979 -3.502 -0.0030 -0.0121 -0.0110

**O=[N+]([O-])c1ccc(COC(=S)CBr)cc1**

Energy above the relaxed shape: 0.0551 hartree

atom x y z Fx Fy Fz
O1 4.225 5.222 -5.536 -0.0262 0.0044 0.0310
N2 2.832 5.909 -3.709 0.0464 0.0205 -0.0468
O3 2.832 8.113 -2.943 -0.0077 -0.0179 0.0018
C4 1.285 4.067 -2.553 -0.0369 -0.0285 0.0324
C5 1.335 1.475 -3.299 0.0338 0.0453 -0.0189
C6 -0.064 -0.285 -2.090 -0.0435 -0.0130 0.0222
C7 -1.812 0.488 -0.102 0.0922 0.0403 -0.0513
C8 -3.231 -1.290 1.194 -0.0951 -0.0855 0.0058
O9 -2.210 -3.820 1.498 0.0371 -0.0163 0.0086
C10 -0.397 -4.210 3.261 -0.0052 0.1087 0.0342
S11 0.318 -1.758 5.481 -0.0109 -0.0578 -0.0439
C12 0.958 -6.558 3.163 0.0323 -0.0049 -0.0156
Br13 3.146 -6.864 0.026 -0.0119 0.0052 0.0162
C14 -1.692 3.015 0.650 -0.0357 -0.0091 0.0350
C15 -0.299 4.829 -0.529 0.0322 -0.0046 -0.0404
H16 2.652 1.068 -4.843 -0.0078 -0.0047 0.0075
H17 0.012 -2.265 -2.720 -0.0008 0.0112 0.0070
H18 -4.996 -1.939 0.027 0.0267 0.0203 0.0167
H19 -3.949 -0.787 3.004 -0.0019 0.0143 0.0133
H20 -0.321 -8.010 2.943 -0.0267 -0.0360 -0.0072
H21 2.189 -6.947 4.733 0.0027 0.0076 0.0028
H22 -2.795 3.605 2.352 0.0078 -0.0075 -0.0175
H23 -0.308 6.777 -0.024 -0.0009 0.0080 0.0071

**CC#C[C@@H](CC=O)CB(O)O**

Energy above the relaxed shape: 0.0247 hartree

atom x y z Fx Fy Fz
C1 -4.743 -4.379 0.783 0.0360 0.0081 0.0290
C2 -2.334 -2.952 0.273 -0.1246 -0.0747 0.0295
C3 -0.496 -1.867 -0.183 0.0946 0.0478 -0.0175
C4 1.835 -0.564 -0.653 0.0347 0.0347 -0.0302
C5 1.448 1.453 -2.824 -0.0380 0.0172 0.0306
C6 0.454 0.261 -5.165 -0.0161 0.0110 -0.0120
O7 -1.344 1.098 -6.336 0.0128 -0.0096 0.0057
C8 3.068 0.718 1.672 -0.0159 0.0383 -0.0435
B9 1.279 2.680 3.000 0.0097 0.0386 0.0267
O10 -1.309 2.565 3.204 0.0262 0.0184 0.0079
O11 2.511 4.754 4.184 -0.0234 -0.0215 -0.0121
H12 -4.382 -6.301 1.460 0.0051 0.0030 -0.0065
H13 -5.846 -4.454 -0.855 -0.0182 -0.0001 -0.0228
H14 -5.772 -3.511 2.344 -0.0014 0.0048 -0.0054
H15 3.277 -1.779 -1.500 -0.0050 -0.0109 0.0057
H16 -0.002 2.932 -2.192 0.0174 -0.0207 -0.0086
H17 3.113 2.542 -3.267 0.0136 -0.0033 0.0014
H18 1.461 -1.431 -5.821 0.0004 -0.0038 -0.0023
H19 4.864 1.670 1.119 -0.0139 -0.0072 0.0022
H20 3.515 -0.664 2.935 0.0149 -0.0406 0.0394
H21 -1.892 1.098 2.401 -0.0143 -0.0225 -0.0122
H22 1.300 5.839 5.033 0.0057 -0.0068 -0.0050

**CS[C@@H]1C=CCC[C@@H]1c1ccc(C#N)cc1**

Energy above the relaxed shape: 0.0319 hartree

atom x y z Fx Fy Fz
C1 2.194 4.777 0.697 -0.0686 -0.0399 -0.0192
S2 1.169 2.704 3.315 0.0042 0.0060 0.0007
C3 -1.893 1.429 2.255 -0.0009 0.0342 -0.0100
C4 -3.618 1.155 4.528 0.0255 0.0114 -0.0150
C5 -4.125 -1.069 5.547 0.0157 0.0016 -0.0413
C6 -3.232 -3.462 4.357 -0.0020 -0.0319 0.0476
C7 -1.115 -3.213 2.555 0.0353 0.0343 -0.0131
C8 -1.592 -0.943 0.711 -0.0668 -0.0384 0.0197
C9 0.068 -0.693 -1.474 0.0269 -0.0241 0.0038
C10 -0.798 0.286 -3.687 0.0180 0.0183 -0.0396
C11 0.832 0.654 -5.812 -0.0162 -0.0121 0.0421
C12 3.328 -0.066 -5.624 -0.0030 -0.0115 0.0417
C13 4.965 0.362 -7.634 0.0507 0.0078 -0.0630
N14 6.351 0.650 -9.364 -0.0293 -0.0048 0.0373
C15 4.279 -1.197 -3.337 -0.0522 0.0137 -0.0131
C16 2.574 -1.589 -1.334 0.0293 0.0062 -0.0101
H17 0.585 6.038 0.224 0.0127 -0.0062 0.0015
H18 2.714 3.632 -0.941 -0.0009 0.0040 0.0022
H19 3.695 5.771 1.330 0.0477 0.0329 0.0221
H20 -2.636 2.957 0.975 0.0033 -0.0122 0.0124
H21 -4.161 2.923 5.365 -0.0058 0.0024 0.0036
H22 -5.368 -1.119 7.036 -0.0248 -0.0068 0.0364
H23 -4.800 -4.465 3.525 -0.0092 -0.0026 -0.0048
H24 -2.605 -4.742 5.989 -0.0076 0.0134 -0.0218
H25 -0.696 -4.913 1.504 -0.0032 -0.0058 -0.0021
H26 0.615 -2.732 3.640 -0.0061 -0.0038 -0.0052
H27 -3.653 -1.365 0.008 0.0330 0.0091 0.0049
H28 -2.693 0.965 -3.837 -0.0105 0.0006 0.0002
H29 0.117 1.507 -7.458 -0.0060 0.0077 -0.0182
H30 6.202 -1.685 -3.311 0.0204 -0.0088 0.0061
H31 3.356 -2.457 0.374 -0.0093 0.0049 -0.0057

**CC(C)CN(C=O)CCCO**

Energy above the relaxed shape: 0.0259 hartree

atom x y z Fx Fy Fz
C1 -0.414 4.688 -1.685 -0.0217 -0.0082 0.0044
C2 1.895 3.040 -1.927 0.0344 0.0376 -0.0247
C3 4.340 4.678 -1.365 -0.0151 -0.0203 -0.0312
C4 1.946 0.818 -0.296 -0.0289 -0.0333 0.0570
N5 -0.225 -0.948 -0.609 0.0185 0.0142 -0.0107
C6 -0.115 -2.665 -2.510 0.0198 0.0524 0.0378
O7 -1.737 -4.128 -2.902 -0.0546 -0.0596 -0.0234
C8 -2.419 -0.816 1.059 0.0048 -0.0283 -0.0074
C9 -2.009 -2.424 3.420 -0.0284 -0.0011 0.0283
C10 -1.765 -5.271 2.977 0.0161 0.0263 -0.0837
O11 -3.805 -6.287 1.474 -0.0030 -0.0119 0.0851
H12 -0.383 6.321 -2.956 0.0015 -0.0055 0.0018
H13 -0.591 5.386 0.256 0.0008 0.0010 -0.0018
H14 -2.145 3.554 -2.070 0.0101 0.0102 0.0000
H15 2.048 2.382 -3.897 -0.0011 0.0020 0.0035
H16 4.400 6.293 -2.659 0.0004 -0.0034 0.0029
H17 6.059 3.546 -1.646 -0.0050 0.0044 0.0030
H18 4.238 5.363 0.510 0.0018 0.0070 0.0211
H19 3.651 -0.293 -0.443 0.0075 -0.0005 -0.0069
H20 1.843 1.298 1.790 0.0040 0.0032 -0.0217
H21 1.561 -2.531 -3.606 0.0233 0.0014 -0.0139
H22 -4.073 -1.540 0.020 0.0075 0.0029 0.0031
H23 -2.762 1.112 1.513 -0.0016 0.0153 0.0061
H24 -3.738 -2.216 4.682 0.0194 0.0035 -0.0136
H25 -0.366 -1.760 4.530 -0.0058 -0.0020 -0.0056
H26 0.040 -5.567 1.876 -0.0138 0.0003 0.0101
H27 -1.518 -6.230 4.647 -0.0056 -0.0249 0.0392
H28 -3.517 -5.887 -0.174 0.0147 0.0171 -0.0589

**CCC/C=C/c1ccc(N)cc1**

Energy above the relaxed shape: 0.0120 hartree

atom x y z Fx Fy Fz
C1 4.196 -4.783 3.385 -0.0291 -0.0292 -0.0016
C2 6.026 -2.716 3.058 0.0188 0.0346 -0.0130
C3 4.793 -0.082 3.295 -0.0161 -0.0065 -0.0114
C4 2.914 0.396 1.202 -0.0070 0.0043 0.0126
C5 0.450 0.893 1.544 0.0176 -0.0079 0.0137
C6 -1.457 1.360 -0.336 -0.0235 -0.0058 0.0024
C7 -1.054 1.370 -2.900 0.0355 0.0024 -0.0118
C8 -2.891 1.841 -4.655 -0.0017 -0.0008 -0.0423
C9 -5.372 2.234 -3.941 0.0071 -0.0017 0.0513
N10 -7.228 2.791 -5.607 -0.0158 0.0000 -0.0418
C11 -5.889 2.210 -1.288 0.0088 -0.0099 -0.0290
C12 -3.987 1.662 0.399 0.0009 0.0150 0.0135
H13 3.372 -4.722 5.286 -0.0019 0.0017 -0.0039
H14 2.593 -4.780 1.979 0.0176 0.0043 0.0144
H15 5.085 -6.644 3.252 0.0008 0.0019 -0.0020
H16 6.960 -2.760 1.190 -0.0043 -0.0037 0.0055
H17 7.564 -2.797 4.427 -0.0011 -0.0042 0.0022
H18 3.778 0.100 5.077 0.0027 -0.0007 0.0040
H19 6.192 1.399 3.182 0.0084 0.0029 0.0031
H20 3.639 0.418 -0.669 0.0084 -0.0018 -0.0157
H21 -0.198 0.853 3.482 -0.0041 0.0017 0.0032
H22 0.869 1.120 -3.602 -0.0048 -0.0009 0.0017
H23 -2.394 1.871 -6.733 -0.0058 -0.0005 0.0269
H24 -6.880 2.130 -7.383 -0.0011 0.0064 0.0077
H25 -9.001 2.338 -5.128 -0.0030 -0.0001 0.0069
H26 -7.799 2.461 -0.680 -0.0077 0.0028 0.0048
H27 -4.432 1.743 2.402 0.0006 -0.0042 -0.0013